## Vibrations, calculated (isolated molecules, harmonic)

### CC(=O)O[C@H](CC#N)[C@@H]1CO1, C7H9NO3

Frequencies (harmonic, cm-1): 43, 54, 62, 87, 104, 136, 169, 221, 311, 344, 366, 376, 423, 516, 604, 643, 715, 820, 852, 886, 925, 940, 972, 1015, 1045, 1075, 1093, 1110, 1160, 1174, 1194, 1248, 1276, 1284, 1304, 1345, 1384, 1414, 1476, 1478, 1481, 1487, 1538, 1804, 2300, 3068, 3077, 3099, 3120, 3134, 3144, 3149, 3185, 3219
Zero-point energy: 97.9 kcal/mol
Entropy at 298.15 K (vibrations below 60 cm^-1 counted as 60): 452.2 J/(mol K)
Rotational constants (GHz): 1.341, 0.857, 0.636

### Br[C@H]1CCCC[C@H]1c1ccccc1, C12H15Br

Frequencies (harmonic, cm-1): 30, 62, 95, 142, 176, 214, 265, 290, 352, 361, 409, 462, 487, 492, 544, 628, 639, 671, 709, 759, 788, 845, 853, 855, 908, 913, 924, 943, 985, 1004, 1014, 1020, 1051, 1056, 1075, 1088, 1103, 1111, 1165, 1172, 1202, 1204, 1220, 1238, 1269, 1298, 1318, 1330, 1341, 1347, 1359, 1373, 1391, 1393, 1408, 1480, 1486, 1492, 1496, 1507, 1534, 1632, 1654, 2982, 3013, 3018, 3042, 3044, 3079, 3088, 3092, 3096, 3108, 3159, 3180, 3190, 3201, 3208
Zero-point energy: 151.7 kcal/mol
Entropy at 298.15 K (vibrations below 60 cm^-1 counted as 60): 448.4 J/(mol K)
Rotational constants (GHz): 0.975, 0.428, 0.361

### CC(C)(C)[SiH2]CCCl, C6H15ClSi

Frequencies (harmonic, cm-1): 38, 52, 71, 104, 195, 214, 221, 228, 274, 280, 315, 352, 360, 389, 516, 604, 672, 714, 752, 769, 847, 855, 934, 962, 963, 965, 967, 1035, 1038, 1061, 1143, 1195, 1231, 1233, 1248, 1308, 1323, 1401, 1401, 1429, 1465, 1490, 1491, 1492, 1497, 1511, 1512, 1520, 2216, 2217, 3010, 3011, 3013, 3040, 3080, 3080, 3083, 3086, 3090, 3097, 3100, 3100, 3147
Zero-point energy: 123.0 kcal/mol
Entropy at 298.15 K (vibrations below 60 cm^-1 counted as 60): 448.6 J/(mol K)
Rotational constants (GHz): 3.290, 0.498, 0.483

### Cc1ccc(/C=C/[C@H](C=O)c2ccncc2)cc1, C16H15NO

Frequencies (harmonic, cm-1): 6, 20, 29, 40, 54, 64, 72, 130, 168, 193, 223, 237, 323, 337, 350, 383, 394, 413, 428, 501, 541, 567, 620, 650, 670, 697, 730, 762, 780, 786, 815, 831, 848, 861, 866, 889, 954, 963, 982, 985, 997, 1005, 1008, 1009, 1023, 1039, 1064, 1083, 1093, 1107, 1132, 1204, 1209, 1233, 1242, 1242, 1257, 1276, 1298, 1318, 1336, 1344, 1360, 1374, 1418, 1418, 1443, 1446, 1495, 1502, 1531, 1554, 1610, 1616, 1646, 1663, 1705, 1778, 2933, 2986, 3039, 3104, 3127, 3149, 3168, 3169, 3172, 3174, 3178, 3185, 3190, 3193, 3194
Zero-point energy: 167.5 kcal/mol
Entropy at 298.15 K (vibrations below 60 cm^-1 counted as 60): 555.0 J/(mol K)
Rotational constants (GHz): 0.764, 0.196, 0.167

### O=C(N[C@H]1CCCC[C@H]1OCC1CCC1)c1cnco1, C15H22N2O3

Frequencies (harmonic, cm-1): 18, 24, 26, 41, 61, 74, 90, 96, 139, 157, 186, 203, 217, 224, 263, 302, 320, 362, 388, 411, 435, 460, 486, 546, 552, 600, 629, 654, 664, 681, 770, 770, 798, 815, 836, 853, 860, 881, 891, 893, 903, 925, 930, 935, 939, 960, 975, 986, 989, 1005, 1054, 1062, 1084, 1098, 1105, 1110, 1121, 1134, 1145, 1163, 1180, 1188, 1193, 1196, 1232, 1238, 1253, 1257, 1262, 1271, 1276, 1281, 1287, 1294, 1304, 1340, 1347, 1354, 1358, 1373, 1377, 1380, 1392, 1402, 1414, 1441, 1482, 1486, 1489, 1490, 1495, 1506, 1512, 1522, 1527, 1555, 1646, 1731, 2973, 2988, 3020, 3022, 3034, 3038, 3043, 3059, 3061, 3074, 3076, 3081, 3084, 3084, 3089, 3100, 3112, 3118, 3136, 3283, 3291, 3618
Zero-point energy: 227.3 kcal/mol
Entropy at 298.15 K (vibrations below 60 cm^-1 counted as 60): 592.0 J/(mol K)
Rotational constants (GHz): 0.370, 0.243, 0.156